Acidities (computed, isolated molecules, 298.15 K, ±0.5 kcal/mol)

CSc1nc2ccc(Cc3ccccc3)cc2[nH]1:

ion formed,atom,deprotonation enthalpy (kcal/mol)
CSc1nc2ccc(Cc3ccccc3)cc2[n-]1,N,335.4

NC=CC=CN:

ion formed,atom,deprotonation enthalpy (kcal/mol)
[NH-]C=CC=CN,N,366.5